**Conformers (computed, isolated molecules, atoms numbered as in the SMILES, hydrogens last, from a machine-learned potential, ±0.4 kJ/mol)**

**O=C(O)C[C@H]1N[C@H]1Cl**

| conformer | shape | energy above the lowest (kJ/mol) |
| --- | --- | --- |
| 1 | O1-C2-O3-H9 0°; O1-C2-C4-C5 12°; C2-C4-C5-N6 89° | 0.00 |
| 2 | O1-C2-O3-H9 0°; O1-C2-C4-C5 -8°; C2-C4-C5-N6 -159° | 0.82 |
| 3 | O1-C2-O3-H9 1°; O1-C2-C4-C5 -4°; C2-C4-C5-N6 -161° | 5.31 |
| 4 | O1-C2-O3-H9 -175°; O1-C2-C4-C5 129°; C2-C4-C5-N6 63°; hydrogen bond O3-H···N6 1.95 Å | 5.78 |
| 5 | O1-C2-O3-H9 0°; O1-C2-C4-C5 165°; C2-C4-C5-N6 -154° | 6.34 |

**O=C(O)C[C@H]1N[C@@H]1OC(F)(F)F**

| conformer | shape | energy above the lowest (kJ/mol) |
| --- | --- | --- |
| 1 | O1-C2-O3-H13 1°; O1-C2-C4-C5 15°; C2-C4-C5-N6 -40°; N6-C7-O8-C9 -157°; C7-O8-C9-F10 62°; hydrogen bond N6-H···O1 2.23 Å | 0.00 |
| 2 | O1-C2-O3-H13 -1°; O1-C2-C4-C5 -13°; C2-C4-C5-N6 -168°; N6-C7-O8-C9 -163°; C7-O8-C9-F10 63° | 3.24 |
| 3 | O1-C2-O3-H13 1°; O1-C2-C4-C5 -113°; C2-C4-C5-N6 -153°; N6-C7-O8-C9 -157°; C7-O8-C9-F10 -55° | 3.65 |
| 4 | O1-C2-O3-H13 0°; O1-C2-C4-C5 -147°; C2-C4-C5-N6 75°; N6-C7-O8-C9 -161°; C7-O8-C9-F10 -60° | 4.23 |
| 5 | O1-C2-O3-H13 -2°; O1-C2-C4-C5 100°; C2-C4-C5-N6 71°; N6-C7-O8-C9 92°; C7-O8-C9-F10 -57° | 5.30 |